Relaxed molecules, calculated positions (nm). Atoms in the order of the SMILES, hydrogens last

**C#CCCC(=S)OCC=C**

20
C#CCCC(=S)OCC=C
C -0.1593 -0.4363 -0.0063
C -0.1288 -0.3243 0.0262
C -0.0879 -0.1895 0.0646
C 0.0624 -0.1678 0.0412
C 0.1006 -0.0273 0.0780
S 0.1710 0.0155 0.2187
O 0.0638 0.0563 -0.0188
C 0.0875 0.1971 0.0005
C 0.0401 0.2669 -0.1221
C -0.0499 0.3650 -0.1188
H -0.1871 -0.5349 -0.0344
H -0.1447 -0.1164 0.0069
H -0.1105 -0.1731 0.1699
H 0.0851 -0.1845 -0.0641
H 0.1196 -0.2373 0.1019
H 0.0346 0.2304 0.0896
H 0.1945 0.2111 0.0173
H 0.0841 0.2358 -0.2160
H -0.0804 0.4165 -0.2087
H -0.0948 0.3965 -0.0255

Double bonds: C5=S6, C9=C10
Triple bond: C1#C2

Angles: C1–C2–C3 178°, C2–C3–C4 111°, C3–C4–C5 110°, C4–C5–S6 125°, C4–C5–O7 110°, S6–C5–O7 126°, C5–O7–C8 118°, O7–C8–C9 107°, C8–C9–C10 123°

**CC(=O)C[C@@H]1C(=O)NC(=O)[C@@H]1c1ccco1**

27
CC(=O)C[C@@H]1C(=O)NC(=O)[C@@H]1c1ccco1
C 0.2849 -0.0312 0.1323
C 0.1374 -0.0417 0.1594
O 0.0839 0.0167 0.2512
C 0.0580 -0.1289 0.0646
C -0.0909 -0.1053 0.0780
C -0.1733 -0.2022 -0.0047
O -0.1542 -0.3202 -0.0198
N -0.2790 -0.1308 -0.0583
C -0.2732 0.0058 -0.0371
O -0.3560 0.0853 -0.0727
C -0.1419 0.0346 0.0362
C -0.0494 0.1086 -0.0535
C 0.0319 0.2156 -0.0355
C 0.1021 0.2339 -0.1592
C 0.0580 0.1364 -0.2423
O -0.0345 0.0585 -0.1796
H 0.2991 0.0269 0.0410
H 0.3347 0.0183 0.2152
H 0.3282 -0.1298 0.1154
H 0.0805 -0.2335 0.0872
H 0.0924 -0.1119 -0.0377
H -0.1191 -0.1221 0.1821
H -0.3521 -0.1741 -0.1123
H -0.1621 0.0974 0.1225
H 0.0406 0.2734 0.0547
H 0.1744 0.3098 -0.1829
H 0.0797 0.1105 -0.3441

Double bonds: C2=O3, C6=O7, C9=O10
Aromatic bonds: C12:C13, C12:O16, C13:C14, C14:C15, C15:O16

Angles: C1–C2–O3 122°, C1–C2–C4 116°, O3–C2–C4 121°, C2–C4–C5 112°, C4–C5–C6 113°, C4–C5–C11 116°, C6–C5–C11 105°, C5–C6–O7 127°, C5–C6–N8 107°, O7–C6–N8 125°, C6–N8–C9 115°, N8–C9–O10 125°, N8–C9–C11 107°, O10–C9–C11 127°, C5–C11–C9 104°, C5–C11–C12 114°, C9–C11–C12 110°, C11–C12–C13 133°, C11–C12–O16 116°, C13–C12–O16 110°, C12–C13–C14 106°, C13–C14–C15 106°, C14–C15–O16 111°, C12–O16–C15 107°

**O=C(O)CSSCOc1ccccc1**

24
O=C(O)CSSCOc1ccccc1
O -0.0524 -0.0653 0.2773
C -0.0697 0.0485 0.2420
O -0.1532 0.0834 0.1429
C -0.0053 0.1667 0.3099
S 0.0474 0.3033 0.2036
S 0.2197 0.2357 0.1201
C 0.1601 0.1473 -0.0244
O 0.1158 0.0191 0.0145
C 0.0474 -0.0537 -0.0789
C -0.0084 -0.1729 -0.0323
C -0.0805 -0.2533 -0.1192
C -0.0976 -0.2163 -0.2526
C -0.0412 -0.0979 -0.2977
C 0.0317 -0.0158 -0.2118
H -0.1870 0.0010 0.1053
H 0.0782 0.1308 0.3692
H -0.0795 0.2111 0.3768
H 0.2446 0.1406 -0.0935
H 0.0790 0.2049 -0.0692
H 0.0056 -0.1997 0.0714
H -0.1233 -0.3455 -0.0828
H -0.1538 -0.2791 -0.3200
H -0.0530 -0.0682 -0.4011
H 0.0753 0.0753 -0.2496

Double bond: O1=C2
Aromatic bonds: C9:C10, C9:C14, C10:C11, C11:C12, C12:C13, C13:C14

Angles: O1–C2–O3 123°, O1–C2–C4 123°, O3–C2–C4 113°, C2–C4–S5 117°, C4–S5–S6 104°, S5–S6–C7 102°, S6–C7–O8 109°, C7–O8–C9 117°, O8–C9–C10 115°, O8–C9–C14 124°, C10–C9–C14 120°, C9–C10–C11 120°, C10–C11–C12 121°, C11–C12–C13 119°, C12–C13–C14 121°, C9–C14–C13 119°

**CC(=O)OBCS**

14
CC(=O)OBCS
C 0.1015 0.1636 -0.1584
C 0.0182 0.0863 -0.0612
O -0.1011 0.0956 -0.0494
O 0.0950 0.0062 0.0167
B 0.0506 -0.1049 0.0875
C -0.0900 -0.1699 0.0754
S -0.1563 -0.0812 0.2225
H 0.1709 0.2266 -0.1031
H 0.0377 0.2245 -0.2215
H 0.1607 0.0950 -0.2186
H 0.1321 -0.1510 0.1604
H -0.0914 -0.2752 0.1019
H -0.1530 -0.1504 -0.0104
H -0.1750 0.0346 0.1582

Double bond: C2=O3

Angles: C1–C2–O3 125°, C1–C2–O4 111°, O3–C2–O4 123°, C2–O4–B5 126°, O4–B5–C6 126°, B5–C6–S7 94°

**COc1ccc(C/C=C\CN)cc1**

28
COc1ccc(C/C=C\CN)cc1
C 0.1654 0.3742 0.3086
O 0.2134 0.2774 0.2175
C 0.1208 0.1944 0.1622
C -0.0152 0.1979 0.1903
C -0.1007 0.1076 0.1268
C -0.0536 0.0139 0.0361
C -0.1463 -0.0846 -0.0313
C -0.1381 -0.0772 -0.1811
C -0.0794 -0.1648 -0.2631
C -0.0106 -0.2921 -0.2248
N -0.0690 -0.4034 -0.3000
C 0.0836 0.0125 0.0088
C 0.1700 0.1008 0.0708
H 0.1194 0.3273 0.3956
H 0.0932 0.4409 0.2610
H 0.2521 0.4313 0.3400
H -0.0560 0.2694 0.2601
H -0.2066 0.1112 0.1495
H -0.1236 -0.1855 0.0033
H -0.2487 -0.0629 -0.0001
H -0.1819 0.0117 -0.2252
H -0.0811 -0.1449 -0.3697
H 0.0945 -0.2852 -0.2538
H -0.0129 -0.3061 -0.1164
H -0.0213 -0.4898 -0.2780
H -0.1659 -0.4155 -0.2734
H 0.1227 -0.0583 -0.0632
H 0.2760 0.0998 0.0497

Double bond: C8=C9
Aromatic bonds: C3:C4, C3:C13, C4:C5, C5:C6, C6:C12, C12:C13

Angles: C1–O2–C3 117°, O2–C3–C4 125°, O2–C3–C13 116°, C4–C3–C13 120°, C3–C4–C5 119°, C4–C5–C6 122°, C5–C6–C7 122°, C5–C6–C12 118°, C7–C6–C12 121°, C6–C7–C8 112°, C7–C8–C9 127°, C8–C9–C10 127°, C9–C10–N11 109°, C6–C12–C13 121°, C3–C13–C12 120°

**O[C@@H](Cl)C[SiH3]**

12
O[C@@H](Cl)C[SiH3]
O -0.0647 -0.1096 0.1180
C 0.0473 -0.0292 0.1025
Cl 0.1930 -0.1100 0.1754
C 0.0684 -0.0041 -0.0443
Si -0.0834 0.0715 -0.1262
H -0.0786 -0.1259 0.2115
H 0.0388 0.0635 0.1591
H 0.0932 -0.0985 -0.0932
H 0.1535 0.0627 -0.0571
H -0.1899 -0.0281 -0.1457
H -0.1342 0.1820 -0.0423
H -0.0434 0.1258 -0.2575

Angles: O1–C2–Cl3 110°, O1–C2–C4 109°, Cl3–C2–C4 111°, C2–C4–Si5 112°